**Calculated electron affinities of radicals (isolated molecules, 298.15 K, ±0.02 eV)**

radical,anion,electron affinity (eV)
C=C([O])CBr,C=C([O-])CBr,2.267
C[C](O)C(=O)OCF,C[C-](O)C(=O)OCF,1.461
CC([O])C(=O)OCF,CC([O-])C(=O)OCF,2.729